Electron affinities of radicals (calculated, isolated molecules, 298.15 K, from a machine-learned potential, ±2 kJ/mol):

radical,anion,electron affinity (kJ/mol)
[NH]C(=O)CC(CO)OC(F)(F)F,[NH-]C(=O)CC(CO)OC(F)(F)F,357.0